Vibrations, computed (gas phase, harmonic)

O=C(CB(O)O)C[C@H](O)c1ccc(Cl)cc1, C10H12BClO4

Frequencies (harmonic, cm-1): 21, 39, 42, 61, 79, 107, 132, 172, 206, 231, 258, 312, 316, 337, 358, 397, 412, 419, 425, 480, 522, 539, 589, 613, 637, 645, 675, 736, 772, 795, 808, 847, 850, 870, 904, 969, 980, 990, 1016, 1029, 1034, 1080, 1102, 1115, 1121, 1124, 1137, 1190, 1193, 1231, 1262, 1289, 1307, 1322, 1344, 1379, 1389, 1400, 1439, 1444, 1461, 1488, 1529, 1622, 1645, 1731, 3019, 3026, 3068, 3118, 3133, 3179, 3190, 3212, 3213, 3688, 3829, 3851
Zero-point energy: 135.1 kcal/mol
Entropy at 298.15 K (vibrations below 60 cm^-1 counted as 60): 530.1 J/(mol K)
Rotational constants (GHz): 0.608, 0.386, 0.270

C=C/C=C(/N)C(=O)CN, C6H10N2O

Frequencies (harmonic, cm-1): 49, 83, 146, 168, 193, 217, 230, 333, 356, 386, 412, 425, 551, 597, 647, 655, 663, 800, 884, 914, 935, 937, 963, 1011, 1070, 1142, 1166, 1186, 1220, 1283, 1336, 1364, 1402, 1425, 1465, 1485, 1613, 1633, 1671, 1681, 1718, 3044, 3102, 3121, 3149, 3228, 3251, 3506, 3564, 3581, 3682
Zero-point energy: 99.6 kcal/mol
Entropy at 298.15 K (vibrations below 60 cm^-1 counted as 60): 410.6 J/(mol K)
Rotational constants (GHz): 2.145, 1.128, 0.750

C=C/C=C(\N)C(=O)CN, C6H10N2O

Frequencies (harmonic, cm-1): 63, 76, 112, 130, 151, 211, 245, 330, 351, 387, 408, 456, 487, 608, 642, 682, 711, 822, 836, 920, 927, 937, 965, 1013, 1052, 1133, 1174, 1180, 1198, 1287, 1327, 1366, 1400, 1428, 1472, 1477, 1628, 1641, 1680, 1683, 1728, 3051, 3095, 3149, 3161, 3204, 3247, 3507, 3561, 3581, 3684
Zero-point energy: 99.4 kcal/mol
Entropy at 298.15 K (vibrations below 60 cm^-1 counted as 60): 417.0 J/(mol K)
Rotational constants (GHz): 2.960, 0.877, 0.682

CC(C)(C)/C=[O+]\[O-], C5H10O2

Frequencies (harmonic, cm-1): 119, 196, 209, 229, 244, 272, 315, 372, 386, 390, 541, 670, 804, 806, 895, 940, 956, 958, 972, 1048, 1065, 1239, 1257, 1292, 1352, 1389, 1397, 1426, 1480, 1488, 1496, 1502, 1514, 1517, 1543, 3032, 3038, 3039, 3106, 3110, 3111, 3122, 3154, 3156, 3170
Zero-point energy: 90.5 kcal/mol
Entropy at 298.15 K (vibrations below 60 cm^-1 counted as 60): 362.2 J/(mol K)
Rotational constants (GHz): 4.067, 1.975, 1.879

O=C(c1ccncn1)c1cccc2c1C[C@H]1CCCN[C@H]21, C17H17N3O

Frequencies (harmonic, cm-1): 22, 37, 65, 92, 100, 133, 144, 201, 214, 234, 253, 266, 343, 350, 365, 375, 387, 443, 466, 472, 494, 499, 516, 573, 611, 628, 655, 683, 717, 738, 742, 792, 804, 816, 826, 855, 865, 875, 881, 894, 924, 949, 984, 987, 988, 1000, 1007, 1022, 1043, 1088, 1090, 1093, 1099, 1121, 1140, 1160, 1178, 1180, 1185, 1195, 1202, 1213, 1226, 1253, 1266, 1282, 1295, 1312, 1316, 1333, 1339, 1348, 1360, 1377, 1380, 1406, 1420, 1421, 1472, 1475, 1480, 1487, 1497, 1499, 1508, 1512, 1597, 1621, 1631, 1647, 1713, 2861, 2939, 3013, 3023, 3035, 3040, 3077, 3087, 3092, 3113, 3175, 3183, 3193, 3198, 3221, 3228, 3512
Zero-point energy: 196.9 kcal/mol
Entropy at 298.15 K (vibrations below 60 cm^-1 counted as 60): 537.7 J/(mol K)
Rotational constants (GHz): 0.861, 0.151, 0.136

C[S@](=O)[C@H]1CC(=O)OC1=O, C5H6O4S

Frequencies (harmonic, cm-1): 42, 66, 141, 158, 227, 230, 268, 337, 363, 418, 536, 562, 604, 630, 695, 708, 783, 844, 942, 950, 966, 994, 1063, 1090, 1122, 1157, 1217, 1251, 1290, 1318, 1338, 1460, 1472, 1472, 1838, 1918, 3045, 3085, 3117, 3134, 3156, 3165
Zero-point energy: 70.3 kcal/mol
Entropy at 298.15 K (vibrations below 60 cm^-1 counted as 60): 408.5 J/(mol K)
Rotational constants (GHz): 1.980, 0.924, 0.683